## Conformers, computed (gas phase, atoms numbered as in the SMILES, hydrogens last, machine-learned potential, ±0.4 kJ/mol)

### CN(c1cocn1)[C@@H]1CNC[C@H]2OCC[C@@H]12

{"conformer": "1", "shape": "C1-N2-C3-C4 3°; C1-N2-C8-C9 -131°; N2 on C8 equatorial; O13 on C12 axial; C15 on C16 equatorial", "relative_energy_kj_per_mol": 0.0}
{"conformer": "2", "shape": "C1-N2-C3-C4 4°; C1-N2-C8-C9 49°; N2 on C8 equatorial; O13 on C12 axial; C15 on C16 equatorial", "relative_energy_kj_per_mol": 1.1}
{"conformer": "3", "shape": "C1-N2-C3-C4 -150°; C1-N2-C8-C9 60°; N2 on C8 equatorial; O13 on C12 axial; C15 on C16 equatorial", "relative_energy_kj_per_mol": 3.3}
{"conformer": "4", "shape": "C1-N2-C3-C4 -7°; C1-N2-C8-C9 -87°; N2 on C8 equatorial; O13 on C12 axial; C15 on C16 equatorial", "relative_energy_kj_per_mol": 3.9}
{"conformer": "5", "shape": "C1-N2-C3-C4 151°; C1-N2-C8-C9 -83°; N2 on C8 equatorial; O13 on C12 axial; C15 on C16 equatorial", "relative_energy_kj_per_mol": 4.0}

### CN(c1cocn1)c1cnccc1CC(=O)c1ccccc1

{"conformer": "1", "shape": "C1-N2-C3-C4 11°; C1-N2-C8-C9 103°; C12-C13-C14-C15 148°; C13-C14-C15-O16 128°; C14-C15-C17-C18 170°", "relative_energy_kj_per_mol": 0.0}
{"conformer": "2", "shape": "C1-N2-C3-C4 -169°; C1-N2-C8-C9 99°; C12-C13-C14-C15 148°; C13-C14-C15-O16 129°; C14-C15-C17-C18 -12°", "relative_energy_kj_per_mol": 0.4}
{"conformer": "3", "shape": "C1-N2-C3-C4 -140°; C1-N2-C8-C9 30°; C12-C13-C14-C15 -51°; C13-C14-C15-O16 104°; C14-C15-C17-C18 -4°", "relative_energy_kj_per_mol": 1.7}
{"conformer": "4", "shape": "C1-N2-C3-C4 148°; C1-N2-C8-C9 -37°; C12-C13-C14-C15 143°; C13-C14-C15-O16 135°; C14-C15-C17-C18 166°", "relative_energy_kj_per_mol": 1.8}